**Effects of one substituent (computed, isolated molecules, 298.15 K, ±0.6 kcal/mol)**

**Bond dissociation enthalpy**

substituent: molecule; product; bond dissociation enthalpy (kcal/mol)
cyclopropyl: O=S(=O)(NCS)c1cccc(C2CC2)c1; O=[S](=O)c1cccc(C2CC2)c1 + [NH]CS; 71.7
ethyl: CCc1cccc(S(=O)(=O)NCS)c1; CCc1cccc([S](=O)=O)c1 + [NH]CS; 72.6
methoxycarbonyl: COC(=O)c1cccc(S(=O)(=O)NCS)c1; COC(=O)c1cccc([S](=O)=O)c1 + [NH]CS; 72.8
bromo: O=S(=O)(NCS)c1cccc(Br)c1; O=[S](=O)c1cccc(Br)c1 + [NH]CS; 73.0
trifluoromethyl: O=S(=O)(NCS)c1cccc(C(F)(F)F)c1; O=[S](=O)c1cccc(C(F)(F)F)c1 + [NH]CS; 73.1

dimethylamino: COc1cc2ccc(N(C)C)cc2o1; COc1cc2c[c]c(N(C)C)cc2o1 + [H]; 111.4
tert-butyl: COc1cc2ccc(C(C)(C)C)cc2o1; COc1cc2c[c]c(C(C)(C)C)cc2o1 + [H]; 111.7
benzyl: COc1cc2ccc(Cc3ccccc3)cc2o1; COc1cc2c[c]c(Cc3ccccc3)cc2o1 + [H]; 113.0
acetamido: COc1cc2ccc(NC(C)=O)cc2o1; COc1cc2c[c]c(NC(C)=O)cc2o1 + [H]; 113.3
cyano: COc1cc2ccc(C#N)cc2o1; COc1cc2c[c]c(C#N)cc2o1 + [H]; 114.8

**Loss of hydrogen from the alcohol**

substituent: molecule; product; reaction enthalpy (kcal/mol)
aminomethyl: CC(=O)NC(O)C(=O)OCCN; CC(=O)NC(=O)C(=O)OCCN + [H][H]; 13.4
amino: CC(=O)NC(O)C(=O)OCN; CC(=O)NC(=O)C(=O)OCN + [H][H]; 13.7
fluoro: CC(=O)NC(O)C(=O)OCF; CC(=O)NC(=O)C(=O)OCF + [H][H]; 14.0
carboxy: CC(=O)NC(O)C(=O)OCC(=O)O; CC(=O)NC(=O)C(=O)OCC(=O)O + [H][H]; 15.5
methylsulfonyl: CC(=O)NC(O)C(=O)OCS(C)(=O)=O; CC(=O)NC(=O)C(=O)OCS(C)(=O)=O + [H][H]; 17.1